Conformers (calculated, isolated molecules, atoms numbered as in the SMILES, hydrogens last, from a machine-learned potential, ±0.1 kcal/mol)

C=C(C)N[C@H](C(=O)O)c1ccc(Cl)cc1

conformer: shape | relative energy (kcal/mol)
1: C1-C2-N4-C5 -15°; C2-N4-C5-C6 -155°; N4-C5-C6-O7 -1°; C5-C6-O8-H23 -180°; N4-C5-C9-C10 30° | 0.00
2: C1-C2-N4-C5 -15°; C2-N4-C5-C6 -62°; N4-C5-C6-O7 -36°; C5-C6-O8-H23 177°; N4-C5-C9-C10 75° | 1.38
3: C1-C2-N4-C5 -14°; C2-N4-C5-C6 -156°; N4-C5-C6-O7 161°; C5-C6-O8-H23 -178°; N4-C5-C9-C10 18° | 2.34

CC#CCC(=O)/C=C\c1ccc(F)cc1

1: C3-C4-C5-O6 -129°; C4-C5-C7-C8 178°; C7-C8-C9-C10 -178° | 0.00
2: C3-C4-C5-O6 -128°; C4-C5-C7-C8 169°; C7-C8-C9-C10 -171° | 0.02
3: C3-C4-C5-O6 -125°; C4-C5-C7-C8 170°; C7-C8-C9-C10 -172° | 0.03
4: C3-C4-C5-O6 152°; C4-C5-C7-C8 -42°; C7-C8-C9-C10 139° | 0.70
5: C3-C4-C5-O6 147°; C4-C5-C7-C8 -41°; C7-C8-C9-C10 -44° | 0.70

FC(F)(F)OCOCc1ccc(Cl)cc1

1: F1-C2-O5-C6 -51°; C2-O5-C6-O7 -72°; O5-C6-O7-C8 -62°; C6-O7-C8-C9 -60°; O7-C8-C9-C10 108° | 0.00
2: F1-C2-O5-C6 -64°; C2-O5-C6-O7 145°; O5-C6-O7-C8 -73°; C6-O7-C8-C9 -69°; O7-C8-C9-C10 -59° | 0.57
3: F1-C2-O5-C6 43°; C2-O5-C6-O7 65°; O5-C6-O7-C8 68°; C6-O7-C8-C9 -174°; O7-C8-C9-C10 -127° | 0.64
4: F1-C2-O5-C6 64°; C2-O5-C6-O7 87°; O5-C6-O7-C8 72°; C6-O7-C8-C9 -81°; O7-C8-C9-C10 129° | 1.39
5: F1-C2-O5-C6 -65°; C2-O5-C6-O7 -87°; O5-C6-O7-C8 -67°; C6-O7-C8-C9 88°; O7-C8-C9-C10 -127° | 1.45

Cc1ccc(NC(=O)Nc2cc[nH]c2)nc1

1: C4-C5-N6-C7 178°; C5-N6-C7-O8 -178°; N6-C7-N9-C10 -179°; C7-N9-C10-C11 179°; hydrogen bond N9-H···N15 1.90 Å | 0.00
2: C4-C5-N6-C7 -2°; C5-N6-C7-O8 1°; N6-C7-N9-C10 -14°; C7-N9-C10-C11 -85° | 2.68
3: C4-C5-N6-C7 3°; C5-N6-C7-O8 0°; N6-C7-N9-C10 -180°; C7-N9-C10-C11 -180° | 3.56
4: C4-C5-N6-C7 -2°; C5-N6-C7-O8 2°; N6-C7-N9-C10 -180°; C7-N9-C10-C11 -2° | 5.46

NCN1C[C@H](F)CC1=O

1: H10-N1-C2-N3 59°; N1-C2-N3-C4 -79° | 0.00
2: H10-N1-C2-N3 163°; N1-C2-N3-C4 -67° | 0.01
3: H10-N1-C2-N3 -59°; N1-C2-N3-C4 79° | 0.75
4: H10-N1-C2-N3 80°; N1-C2-N3-C4 67° | 1.16
5: H10-N1-C2-N3 164°; N1-C2-N3-C4 -67° | 1.39

C#Cc1cc(C(=O)OC)cc(/C=C(\C)c2nnccc2C)n1

1: C4-C5-C6-O7 -179°; C5-C6-O8-C9 180°; C10-C11-C12-C13 164°; C12-C13-C15-N16 48° | 0.00
2: C4-C5-C6-O7 179°; C5-C6-O8-C9 180°; C10-C11-C12-C13 35°; C12-C13-C15-N16 135° | 0.05
3: C4-C5-C6-O7 177°; C5-C6-O8-C9 180°; C10-C11-C12-C13 -33°; C12-C13-C15-N16 133° | 0.08
4: C4-C5-C6-O7 1°; C5-C6-O8-C9 -180°; C10-C11-C12-C13 31°; C12-C13-C15-N16 -134° | 0.24
5: C4-C5-C6-O7 179°; C5-C6-O8-C9 -180°; C10-C11-C12-C13 173°; C12-C13-C15-N16 -132° | 0.33